**Conformers (calculated, isolated molecules, atoms numbered as in the SMILES, hydrogens last, machine-learned potential, ±0.4 kJ/mol)**

C=CO[C@@H](/C=C\[S@@](C)=O)CCl

conformer,shape,relative energy (kJ/mol)
1,C1-C2-O3-C4 -1°; C2-O3-C4-C5 159°; O3-C4-C5-C6 -156°; C5-C6-S7-C8 -119°; O3-C4-C10-Cl11 -68°,0.0
2,C1-C2-O3-C4 -2°; C2-O3-C4-C5 77°; O3-C4-C5-C6 -159°; C5-C6-S7-C8 -124°; O3-C4-C10-Cl11 63°,1.9
3,C1-C2-O3-C4 -164°; C2-O3-C4-C5 72°; O3-C4-C5-C6 -152°; C5-C6-S7-C8 -123°; O3-C4-C10-Cl11 -70°,5.0

C=CO[C@@H](/C=C\[S@](C)=O)CCl

conformer,shape,relative energy (kJ/mol)
1,C1-C2-O3-C4 4°; C2-O3-C4-C5 80°; O3-C4-C5-C6 -143°; C5-C6-S7-C8 136°; O3-C4-C10-Cl11 176°,0.0
2,C1-C2-O3-C4 -2°; C2-O3-C4-C5 159°; O3-C4-C5-C6 -154°; C5-C6-S7-C8 114°; O3-C4-C10-Cl11 -65°,2.9
3,C1-C2-O3-C4 1°; C2-O3-C4-C5 158°; O3-C4-C5-C6 -136°; C5-C6-S7-C8 -119°; O3-C4-C10-Cl11 169°,3.0

COCC(=O)[C@]1(Cl)C[C@@H](C(N)=O)C1

conformer,shape,relative energy (kJ/mol)
1,C1-O2-C3-C4 -81°; O2-C3-C4-O5 13°; C3-C4-C6-Cl7 -39°; C8-C9-C10-N11 -114°; C9-C10-N11-H22 176°,0.0
2,C1-O2-C3-C4 -73°; O2-C3-C4-O5 -9°; C3-C4-C6-Cl7 37°; C8-C9-C10-N11 -148°; C9-C10-N11-H22 -175°,0.1
3,C1-O2-C3-C4 166°; O2-C3-C4-O5 142°; C3-C4-C6-Cl7 -49°; C8-C9-C10-N11 -124°; C9-C10-N11-H22 177°,0.4
4,C1-O2-C3-C4 177°; O2-C3-C4-O5 -16°; C3-C4-C6-Cl7 41°; C8-C9-C10-N11 -144°; C9-C10-N11-H22 -2°,4.1

COCC(=O)[C@]1(Cl)C[C@H](C(N)=O)C1

conformer,shape,relative energy (kJ/mol)
1,C1-O2-C3-C4 -70°; O2-C3-C4-O5 -15°; C3-C4-C6-Cl7 -80°; C8-C9-C10-N11 90°; C9-C10-N11-H22 -170°,0.0
2,C1-O2-C3-C4 177°; O2-C3-C4-O5 169°; C3-C4-C6-Cl7 79°; C8-C9-C10-N11 167°; C9-C10-N11-H22 7°,0.3
3,C1-O2-C3-C4 -172°; O2-C3-C4-O5 -151°; C3-C4-C6-Cl7 60°; C8-C9-C10-N11 139°; C9-C10-N11-H22 1°,0.6
4,C1-O2-C3-C4 168°; O2-C3-C4-O5 145°; C3-C4-C6-Cl7 -51°; C8-C9-C10-N11 -17°; C9-C10-N11-H22 -10°; hydrogen bond N11-H···O5 2.08 Å,1.4
5,C1-O2-C3-C4 74°; O2-C3-C4-O5 6°; C3-C4-C6-Cl7 75°; C8-C9-C10-N11 150°; C9-C10-N11-H22 175°,4.1

COC(=O)c1ncc(/N=C/[C@@H]2C[C@@H]3CCS[C@@H]3N2C(C)(C)C)nn1

conformer,shape,relative energy (kJ/mol)
1,C1-O2-C3-O4 -1°; O2-C3-C5-N6 166°; C7-C8-N9-C10 144°; N9-C10-C11-C12 -104°; C17-N18-C19-C20 65°,0.0
2,C1-O2-C3-O4 1°; O2-C3-C5-N6 31°; C7-C8-N9-C10 -145°; N9-C10-C11-C12 -103°; C17-N18-C19-C20 63°,1.5
3,C1-O2-C3-O4 0°; O2-C3-C5-N6 -28°; C7-C8-N9-C10 145°; N9-C10-C11-C12 -104°; C17-N18-C19-C20 -175°,1.6
4,C1-O2-C3-O4 0°; O2-C3-C5-N6 -2°; C7-C8-N9-C10 144°; N9-C10-C11-C12 -105°; C17-N18-C19-C20 -58°,1.9
5,C1-O2-C3-O4 -1°; O2-C3-C5-N6 152°; C7-C8-N9-C10 143°; N9-C10-C11-C12 -106°; C17-N18-C19-C20 69°,7.5

COC(=O)c1ncc(/N=C/[C@@H]2C[C@H]3CCS[C@@H]3N2C(C)(C)C)nn1

conformer,shape,relative energy (kJ/mol)
1,C1-O2-C3-O4 -1°; O2-C3-C5-N6 157°; C7-C8-N9-C10 142°; N9-C10-C11-C12 -114°; C17-N18-C19-C20 -176°,0.0
2,C1-O2-C3-O4 1°; O2-C3-C5-N6 -166°; C7-C8-N9-C10 145°; N9-C10-C11-C12 -111°; C17-N18-C19-C20 -57°,0.1
3,C1-O2-C3-O4 0°; O2-C3-C5-N6 -19°; C7-C8-N9-C10 143°; N9-C10-C11-C12 -113°; C17-N18-C19-C20 63°,1.7
4,C1-O2-C3-O4 1°; O2-C3-C5-N6 31°; C7-C8-N9-C10 -144°; N9-C10-C11-C12 -107°; C17-N18-C19-C20 -59°,3.4
5,C1-O2-C3-O4 0°; O2-C3-C5-N6 -9°; C7-C8-N9-C10 -145°; N9-C10-C11-C12 -21°; C17-N18-C19-C20 66°,4.3